Calculated bonds broken and formed (isolated molecules, 298.15 K, bond dissociation enthalpies in kJ/mol, from a machine-learned potential, ±2 kJ/mol)

CC(C)NC(=S)NCC#N + [H][H] (hydrogen) -> C (methane) + CCNC(=S)NCC#N
Broken: C-C in CC(C)NC(=S)NCC#N 344.1, H-H in [H][H] (hydrogen) 435.4
Formed: C-H in C (methane) 438.0, C-H in CCNC(=S)NCC#N 381.5
ΔH = 779.5 - 819.5 = -40.0 kJ/mol

CC(C)NC(N)=S + O (water) -> CC(C)O (2-propanol) + NC(N)=S
Broken: C-N in CC(C)NC(N)=S 336.1, O-H in O (water) 496.4
Formed: C-O in CC(C)O (2-propanol) 398.9, N-H in NC(N)=S 402.9
ΔH = 832.5 - 801.8 = 30.7 kJ/mol